Computed bond strengths (gas phase, 298.15 K, some bonds left out, ±0.6 kcal/mol):

C#CCC(=S)C#C

{"bond": "C-C", "radicals_formed": "[C]#C + C#CC([CH2])=S", "bond_dissociation_enthalpy_kcal_per_mol": 104.9}
{"bond": "C-C", "radicals_formed": "C#C[CH2] + C#C[C]=S", "bond_dissociation_enthalpy_kcal_per_mol": 64.4}
{"bond": "C-C", "radicals_formed": "C#CC[C]=S + [C]#C", "bond_dissociation_enthalpy_kcal_per_mol": 119.3}
{"bond": "C-H", "radicals_formed": "[C]#CCC(=S)C#C + [H]", "bond_dissociation_enthalpy_kcal_per_mol": 133.7}
{"bond": "C-H", "radicals_formed": "C#C[CH]C(=S)C#C + [H]", "bond_dissociation_enthalpy_kcal_per_mol": 75.3}
{"bond": "C-H", "radicals_formed": "[C]#CC(=S)CC#C + [H]", "bond_dissociation_enthalpy_kcal_per_mol": 128.0}

O=C(Cc1ccc(Cl)cc1)SCCl

{"bond": "C-C", "radicals_formed": "O=[C]SCCl + [CH2]c1ccc(Cl)cc1", "bond_dissociation_enthalpy_kcal_per_mol": 70.2}
{"bond": "C-C", "radicals_formed": "[CH2]C(=O)SCCl + Clc1cc[c]cc1", "bond_dissociation_enthalpy_kcal_per_mol": 98.1}
{"bond": "C-Cl", "radicals_formed": "O=C(Cc1cc[c]cc1)SCCl + [Cl]", "bond_dissociation_enthalpy_kcal_per_mol": 97.0}
{"bond": "C-S", "radicals_formed": "O=[C]Cc1ccc(Cl)cc1 + [S]CCl", "bond_dissociation_enthalpy_kcal_per_mol": 75.5}
{"bond": "C-S", "radicals_formed": "O=C([S])Cc1ccc(Cl)cc1 + [CH2]Cl", "bond_dissociation_enthalpy_kcal_per_mol": 73.4}
{"bond": "C-Cl", "radicals_formed": "[CH2]SC(=O)Cc1ccc(Cl)cc1 + [Cl]", "bond_dissociation_enthalpy_kcal_per_mol": 75.5}
{"bond": "C-H", "radicals_formed": "O=C([CH]c1ccc(Cl)cc1)SCCl + [H]", "bond_dissociation_enthalpy_kcal_per_mol": 83.0}
{"bond": "C-H", "radicals_formed": "O=C(Cc1[c]cc(Cl)cc1)SCCl + [H]", "bond_dissociation_enthalpy_kcal_per_mol": 113.1}
{"bond": "C-H", "radicals_formed": "O=C(Cc1c[c]c(Cl)cc1)SCCl + [H]", "bond_dissociation_enthalpy_kcal_per_mol": 114.6}
{"bond": "C-H", "radicals_formed": "O=C(Cc1ccc(Cl)cc1)S[CH]Cl + [H]", "bond_dissociation_enthalpy_kcal_per_mol": 94.3}

C#COc1ccc(OCC)cc1C(=O)OCCC

{"bond": "C-O", "radicals_formed": "[C]#C + CCCOC(=O)c1cc(OCC)ccc1[O]", "bond_dissociation_enthalpy_kcal_per_mol": 88.2}
{"bond": "C-O", "radicals_formed": "C#C[O] + CCCOC(=O)c1[c]ccc(OCC)c1", "bond_dissociation_enthalpy_kcal_per_mol": 63.3}
{"bond": "C-O", "radicals_formed": "C#COc1cc[c]cc1C(=O)OCCC + CC[O]", "bond_dissociation_enthalpy_kcal_per_mol": 103.0}
{"bond": "C-O", "radicals_formed": "C#COc1ccc([O])cc1C(=O)OCCC + [CH2]C", "bond_dissociation_enthalpy_kcal_per_mol": 67.7}
{"bond": "C-C", "radicals_formed": "C#COc1ccc(O[CH2])cc1C(=O)OCCC + [CH3]", "bond_dissociation_enthalpy_kcal_per_mol": 90.2}
{"bond": "C-C", "radicals_formed": "C#COc1[c]cc(OCC)cc1 + CCCO[C]=O", "bond_dissociation_enthalpy_kcal_per_mol": 106.1}
{"bond": "C-O", "radicals_formed": "C#COc1ccc(OCC)cc1[C]=O + CCC[O]", "bond_dissociation_enthalpy_kcal_per_mol": 99.1}
{"bond": "C-O", "radicals_formed": "C#COc1ccc(OCC)cc1C([O])=O + [CH2]CC", "bond_dissociation_enthalpy_kcal_per_mol": 89.5}
{"bond": "C-C", "radicals_formed": "C#COc1ccc(OCC)cc1C(=O)O[CH2] + [CH2]C", "bond_dissociation_enthalpy_kcal_per_mol": 90.6}
{"bond": "C-C", "radicals_formed": "C#COc1ccc(OCC)cc1C(=O)OC[CH2] + [CH3]", "bond_dissociation_enthalpy_kcal_per_mol": 91.5}
{"bond": "C-H", "radicals_formed": "[C]#COc1ccc(OCC)cc1C(=O)OCCC + [H]", "bond_dissociation_enthalpy_kcal_per_mol": 125.7}
{"bond": "C-H", "radicals_formed": "C#COc1[c]cc(OCC)cc1C(=O)OCCC + [H]", "bond_dissociation_enthalpy_kcal_per_mol": 114.4}
{"bond": "C-H", "radicals_formed": "C#COc1c[c]c(OCC)cc1C(=O)OCCC + [H]", "bond_dissociation_enthalpy_kcal_per_mol": 115.0}
{"bond": "C-H", "radicals_formed": "C#COc1ccc(O[CH]C)cc1C(=O)OCCC + [H]", "bond_dissociation_enthalpy_kcal_per_mol": 96.5}
{"bond": "C-H", "radicals_formed": "C#COc1ccc(OCC)[c]c1C(=O)OCCC + [H]", "bond_dissociation_enthalpy_kcal_per_mol": 114.9}
{"bond": "C-H", "radicals_formed": "C#COc1ccc(OCC)cc1C(=O)O[CH]CC + [H]", "bond_dissociation_enthalpy_kcal_per_mol": 98.2}
{"bond": "C-H", "radicals_formed": "C#COc1ccc(OCC)cc1C(=O)OC[CH]C + [H]", "bond_dissociation_enthalpy_kcal_per_mol": 99.8}
{"bond": "C-H", "radicals_formed": "C#COc1ccc(OCC)cc1C(=O)OCC[CH2] + [H]", "bond_dissociation_enthalpy_kcal_per_mol": 101.8}

C=C(C)CC(O)(C#N)S(C)(=O)=O

{"bond": "C-C", "radicals_formed": "C=[C]CC(O)(C#N)S(C)(=O)=O + [CH3]", "bond_dissociation_enthalpy_kcal_per_mol": 100.5}
{"bond": "C-C", "radicals_formed": "C=[C]C + [CH2]C(O)(C#N)S(C)(=O)=O", "bond_dissociation_enthalpy_kcal_per_mol": 100.2}
{"bond": "C-C", "radicals_formed": "[CH2]C(=C)C + CS(=O)(=O)[C](O)C#N", "bond_dissociation_enthalpy_kcal_per_mol": 66.5}
{"bond": "C-O", "radicals_formed": "C=C(C)C[C](C#N)S(C)(=O)=O + [OH]", "bond_dissociation_enthalpy_kcal_per_mol": 86.6}
{"bond": "C-C", "radicals_formed": "C=C(C)C[C](O)S(C)(=O)=O + [C]#N", "bond_dissociation_enthalpy_kcal_per_mol": 105.8}
{"bond": "C-S", "radicals_formed": "C=C(C)C[C](O)C#N + C[S](=O)=O", "bond_dissociation_enthalpy_kcal_per_mol": 54.1}
{"bond": "C-S", "radicals_formed": "C=C(C)CC(O)(C#N)[S](=O)=O + [CH3]", "bond_dissociation_enthalpy_kcal_per_mol": 72.5}
{"bond": "C-H", "radicals_formed": "[CH]=C(C)CC(O)(C#N)S(C)(=O)=O + [H]", "bond_dissociation_enthalpy_kcal_per_mol": 112.0}
{"bond": "C-H", "radicals_formed": "[CH2]C(=C)CC(O)(C#N)S(C)(=O)=O + [H]", "bond_dissociation_enthalpy_kcal_per_mol": 88.7}
{"bond": "C-H", "radicals_formed": "C=C(C)[CH]C(O)(C#N)S(C)(=O)=O + [H]", "bond_dissociation_enthalpy_kcal_per_mol": 89.5}
{"bond": "C-H", "radicals_formed": "[CH2]S(=O)(=O)C(O)(C#N)CC(=C)C + [H]", "bond_dissociation_enthalpy_kcal_per_mol": 105.3}